## Conformers, computed (isolated molecules, atoms numbered as in the SMILES, hydrogens last, ±0.4 kJ/mol)

### C#CC/C=N/C(=O)CC(=O)O

conformer: shape, ΔE (kJ/mol)
1: C2-C3-C4-N5 -133°; C4-N5-C6-O7 -66°; N5-C6-C8-C9 -71°; C6-C8-C9-O10 -6°; C8-C9-O11-H18 178°, 0.0
2: C2-C3-C4-N5 129°; C4-N5-C6-O7 -71°; N5-C6-C8-C9 -75°; C6-C8-C9-O10 -7°; C8-C9-O11-H18 179°, 0.1
3: C2-C3-C4-N5 127°; C4-N5-C6-O7 -58°; N5-C6-C8-C9 -170°; C6-C8-C9-O10 165°; C8-C9-O11-H18 6°; hydrogen bond O11-H···O7 1.75 Å, 2.1
4: C2-C3-C4-N5 128°; C4-N5-C6-O7 -51°; N5-C6-C8-C9 -174°; C6-C8-C9-O10 93°; C8-C9-O11-H18 176°, 4.6
5: C2-C3-C4-N5 -128°; C4-N5-C6-O7 50°; N5-C6-C8-C9 172°; C6-C8-C9-O10 103°; C8-C9-O11-H18 177°, 4.8

### C#CC/C=N\C(=O)CC(=O)O

1: C2-C3-C4-N5 35°; C4-N5-C6-O7 76°; N5-C6-C8-C9 153°; C6-C8-C9-O10 -150°; C8-C9-O11-H18 -9°; hydrogen bond O11-H···O7 1.76 Å, 0.0
2: C2-C3-C4-N5 142°; C4-N5-C6-O7 -68°; N5-C6-C8-C9 -70°; C6-C8-C9-O10 -6°; C8-C9-O11-H18 179°, 3.9
3: C2-C3-C4-N5 155°; C4-N5-C6-O7 62°; N5-C6-C8-C9 74°; C6-C8-C9-O10 11°; C8-C9-O11-H18 -178°, 4.3
4: C2-C3-C4-N5 158°; C4-N5-C6-O7 62°; N5-C6-C8-C9 71°; C6-C8-C9-O10 14°; C8-C9-O11-H18 -178°, 4.4
5: C2-C3-C4-N5 -127°; C4-N5-C6-O7 -69°; N5-C6-C8-C9 -52°; C6-C8-C9-O10 132°; C8-C9-O11-H18 178°, 6.9

### COC(=O)BCc1ccc(N)cc1

1: C1-O2-C3-O4 0°; O2-C3-B5-C6 178°; C3-B5-C6-C7 -92°; B5-C6-C7-C8 92°; C9-C10-N11-H22 -158°, 0.0
2: C1-O2-C3-O4 0°; O2-C3-B5-C6 84°; C3-B5-C6-C7 -99°; B5-C6-C7-C8 -86°; C9-C10-N11-H22 26°, 2.4
3: C1-O2-C3-O4 1°; O2-C3-B5-C6 21°; C3-B5-C6-C7 87°; B5-C6-C7-C8 83°; C9-C10-N11-H22 -25°, 3.9
4: C1-O2-C3-O4 2°; O2-C3-B5-C6 -28°; C3-B5-C6-C7 99°; B5-C6-C7-C8 83°; C9-C10-N11-H22 -158°, 5.0
5: C1-O2-C3-O4 0°; O2-C3-B5-C6 179°; C3-B5-C6-C7 -179°; B5-C6-C7-C8 90°; C9-C10-N11-H22 -28°, 20.8

### OC[C@@H]1C[C@@H]1NC[C@H]1COCC[C@H]2CCS[C@@H]21

1: H18-O1-C2-C3 50°; O1-C2-C3-C4 25°; C4-C5-N6-C7 74°; C5-N6-C7-C8 61°; N6-C7-C8-C9 -89°; hydrogen bond O1-H···N6 1.98 Å, 0.0
2: H18-O1-C2-C3 58°; O1-C2-C3-C4 -82°; C4-C5-N6-C7 83°; C5-N6-C7-C8 -164°; N6-C7-C8-C9 -71°, 2.9
3: H18-O1-C2-C3 -72°; O1-C2-C3-C4 139°; C4-C5-N6-C7 68°; C5-N6-C7-C8 56°; N6-C7-C8-C9 64°, 3.9
4: H18-O1-C2-C3 49°; O1-C2-C3-C4 25°; C4-C5-N6-C7 -160°; C5-N6-C7-C8 168°; N6-C7-C8-C9 59°; hydrogen bond O1-H···N6 1.97 Å, 4.5
5: H18-O1-C2-C3 -179°; O1-C2-C3-C4 -83°; C4-C5-N6-C7 83°; C5-N6-C7-C8 -180°; N6-C7-C8-C9 64°, 5.9

### OC[C@@H]1C[C@H]1NC[C@@H]1COCC[C@@H]2CCS[C@H]21

1: H18-O1-C2-C3 48°; O1-C2-C3-C4 -81°; C4-C5-N6-C7 157°; C5-N6-C7-C8 -166°; N6-C7-C8-C9 68°, 0.0
2: H18-O1-C2-C3 48°; O1-C2-C3-C4 -82°; C4-C5-N6-C7 150°; C5-N6-C7-C8 61°; N6-C7-C8-C9 -170°, 3.2
3: H18-O1-C2-C3 171°; O1-C2-C3-C4 31°; C4-C5-N6-C7 165°; C5-N6-C7-C8 -74°; N6-C7-C8-C9 -62°, 3.8
4: H18-O1-C2-C3 -175°; O1-C2-C3-C4 -80°; C4-C5-N6-C7 157°; C5-N6-C7-C8 -173°; N6-C7-C8-C9 71°, 4.1
5: H18-O1-C2-C3 -73°; O1-C2-C3-C4 33°; C4-C5-N6-C7 155°; C5-N6-C7-C8 -173°; N6-C7-C8-C9 -66°, 10.3

### OC[C@@H]1C[C@H]1NC[C@@H]1COCC[C@H]2CCS[C@@H]21

1: H18-O1-C2-C3 -72°; O1-C2-C3-C4 32°; C4-C5-N6-C7 155°; C5-N6-C7-C8 -169°; N6-C7-C8-C9 -49°, 0.0
2: H18-O1-C2-C3 -74°; O1-C2-C3-C4 34°; C4-C5-N6-C7 -87°; C5-N6-C7-C8 178°; N6-C7-C8-C9 -69°, 0.8
3: H18-O1-C2-C3 174°; O1-C2-C3-C4 152°; C4-C5-N6-C7 -86°; C5-N6-C7-C8 -68°; N6-C7-C8-C9 -79°, 1.6
4: H18-O1-C2-C3 -51°; O1-C2-C3-C4 154°; C4-C5-N6-C7 -87°; C5-N6-C7-C8 -176°; N6-C7-C8-C9 -158°, 3.7
5: H18-O1-C2-C3 175°; O1-C2-C3-C4 153°; C4-C5-N6-C7 146°; C5-N6-C7-C8 -178°; N6-C7-C8-C9 70°; hydrogen bond N6-H···O10 2.15 Å, 4.2